Conformers (calculated, gas phase, atoms numbered as in the SMILES, hydrogens last, machine-learned potential, ±0.4 kJ/mol)

C#CC[C@@H](O)C(F)F:

{"conformer": "1", "shape": "C2-C3-C4-O5 59°; C3-C4-O5-H13 -51°; C3-C4-C6-F7 67°", "relative_energy_kj_per_mol": 0.0}
{"conformer": "2", "shape": "C2-C3-C4-O5 176°; C3-C4-O5-H13 174°; C3-C4-C6-F7 -58°", "relative_energy_kj_per_mol": 0.8}
{"conformer": "3", "shape": "C2-C3-C4-O5 -57°; C3-C4-O5-H13 45°; C3-C4-C6-F7 56°", "relative_energy_kj_per_mol": 1.7}
{"conformer": "4", "shape": "C2-C3-C4-O5 173°; C3-C4-O5-H13 76°; C3-C4-C6-F7 173°", "relative_energy_kj_per_mol": 3.0}
{"conformer": "5", "shape": "C2-C3-C4-O5 164°; C3-C4-O5-H13 64°; C3-C4-C6-F7 59°", "relative_energy_kj_per_mol": 9.1}

C#CCC(O)CC#C:

{"conformer": "1", "shape": "C2-C3-C4-O5 -58°; C3-C4-O5-H13 52°; C3-C4-C6-C7 -63°", "relative_energy_kj_per_mol": 0.0}
{"conformer": "2", "shape": "C2-C3-C4-O5 58°; C3-C4-O5-H13 -50°; C3-C4-C6-C7 -55°", "relative_energy_kj_per_mol": 5.0}
{"conformer": "3", "shape": "C2-C3-C4-O5 58°; C3-C4-O5-H13 -58°; C3-C4-C6-C7 172°", "relative_energy_kj_per_mol": 7.3}
{"conformer": "4", "shape": "C2-C3-C4-O5 -59°; C3-C4-O5-H13 -50°; C3-C4-C6-C7 63°", "relative_energy_kj_per_mol": 9.4}
{"conformer": "5", "shape": "C2-C3-C4-O5 69°; C3-C4-O5-H13 -162°; C3-C4-C6-C7 66°", "relative_energy_kj_per_mol": 11.4}